# Computed bond dissociation enthalpies (isolated molecules, 298.15 K, from a machine-learned potential, ±2 kJ/mol)

## c1cnc2c(c1)CCO2

bond	radicals formed	bond dissociation enthalpy (kJ/mol)
C-H	[c]1cnc2c(c1)CCO2 + [H] (hydrogen atom)	478.4
C-H	[c]1ccc2c(n1)OCC2 + [H] (hydrogen atom)	453.8
C-H	[c]1ccnc2c1CCO2 + [H] (hydrogen atom)	469.2
C-H	[CH]1COc2ncccc21 + [H] (hydrogen atom)	353.8
C-H	[CH]1Cc2cccnc2O1 + [H] (hydrogen atom)	396.3

## c1cnc2c(c1)NC2

bond	radicals formed	bond dissociation enthalpy (kJ/mol)
C-H	[c]1cnc2c(c1)NC2 + [H] (hydrogen atom)	472.5
C-H	[c]1ccc2c(n1)CN2 + [H] (hydrogen atom)	458.1
C-H	[c]1ccnc2c1NC2 + [H] (hydrogen atom)	469.7
N-H	c1cnc2c(c1)[N]C2 + [H] (hydrogen atom)	369.1
C-H	[CH]1Nc2cccnc21 + [H] (hydrogen atom)	391.2

## c1cnc2c(c1)NCC2

bond	radicals formed	bond dissociation enthalpy (kJ/mol)
C-H	[c]1cnc2c(c1)NCC2 + [H] (hydrogen atom)	472.8
C-H	[c]1ccc2c(n1)CCN2 + [H] (hydrogen atom)	455.7
C-H	[c]1ccnc2c1NCC2 + [H] (hydrogen atom)	470.5
N-H	c1cnc2c(c1)[N]CC2 + [H] (hydrogen atom)	352.0
C-H	[CH]1Cc2ncccc2N1 + [H] (hydrogen atom)	380.2
C-H	[CH]1CNc2cccnc21 + [H] (hydrogen atom)	356.4

## c1cnc2c(c1)NCN2

bond	radicals formed	bond dissociation enthalpy (kJ/mol)
C-H	[c]1cnc2c(c1)NCN2 + [H] (hydrogen atom)	474.9
C-H	[c]1ccc2c(n1)NCN2 + [H] (hydrogen atom)	456.6
C-H	[c]1ccnc2c1NCN2 + [H] (hydrogen atom)	471.7
N-H	c1cnc2c(c1)[N]CN2 + [H] (hydrogen atom)	315.2
C-H	[CH]1Nc2cccnc2N1 + [H] (hydrogen atom)	351.1
N-H	c1cnc2c(c1)NC[N]2 + [H] (hydrogen atom)	336.5